# Computed conformers of O=C(O)[C@H]1C[C@]2(S)C[C@@H](O[C@@H]3CCC[C@@H](O)CC3)N[C@H]12 (gas phase, atoms numbered as in the SMILES, hydrogens last, ±0.4 kJ/mol)

conformer	shape	ΔE (kJ/mol)
1	O1-C2-O3-H21 -1°; O1-C2-C4-C5 -33°; C5-C6-S7-H25 46°; C8-C9-O10-C11 -165°; C9-O10-C11-C12 -151°	0.0
2	O1-C2-O3-H21 0°; O1-C2-C4-C5 -26°; C5-C6-S7-H25 45°; C8-C9-O10-C11 61°; C9-O10-C11-C12 -117°	5.2
3	O1-C2-O3-H21 1°; O1-C2-C4-C5 -99°; C5-C6-S7-H25 -84°; C8-C9-O10-C11 -147°; C9-O10-C11-C12 -66°	8.2
4	O1-C2-O3-H21 -1°; O1-C2-C4-C5 -15°; C5-C6-S7-H25 172°; C8-C9-O10-C11 -98°; C9-O10-C11-C12 -159°	12.6
5	O1-C2-O3-H21 0°; O1-C2-C4-C5 -125°; C5-C6-S7-H25 173°; C8-C9-O10-C11 -139°; C9-O10-C11-C12 -66°	16.0